Calculated conformers (isolated molecules, atoms numbered as in the SMILES, hydrogens last, machine-learned potential, ±0.1 kcal/mol):

**CCO[C@]1(NC)NCC[C@H](/C=N\O)[C@H]1N(C)CN**

| conformer | shape | ΔE (kcal/mol) |
| --- | --- | --- |
| 1 | C1-C2-O3-C4 -159°; C2-O3-C4-N5 -176°; O3-C4-N5-C6 -64°; C9-C10-C11-N12 92°; C11-N12-O13-H35 178°; O3 on C4 equatorial; N5 on C4 axial; C11 on C10 equatorial; N15 on C14 equatorial | 0.00 |
| 2 | C1-C2-O3-C4 70°; C2-O3-C4-N5 143°; O3-C4-N5-C6 -62°; C9-C10-C11-N12 87°; C11-N12-O13-H35 179°; O3 on C4 equatorial; N5 on C4 axial; C11 on C10 equatorial; N15 on C14 equatorial; hydrogen bond N5-H···N18 1.98 Å | 2.24 |
| 3 | C1-C2-O3-C4 156°; C2-O3-C4-N5 -59°; O3-C4-N5-C6 -40°; C9-C10-C11-N12 158°; C11-N12-O13-H35 -177°; O3 on C4 axial; N5 on C4 equatorial; C11 on C10 axial; N15 on C14 axial | 3.52 |
| 4 | C1-C2-O3-C4 -178°; C2-O3-C4-N5 -32°; O3-C4-N5-C6 -65°; C9-C10-C11-N12 102°; C11-N12-O13-H35 180°; O3 on C4 equatorial; N5 on C4 axial; C11 on C10 equatorial; N15 on C14 equatorial | 3.92 |
| 5 | C1-C2-O3-C4 -161°; C2-O3-C4-N5 -36°; O3-C4-N5-C6 -63°; C9-C10-C11-N12 -68°; C11-N12-O13-H35 179°; O3 on C4 equatorial; N5 on C4 axial; C11 on C10 equatorial; N15 on C14 equatorial | 4.34 |

**CCO[C@]1(NC)NCC[C@@H](/C=N/O)[C@@H]1N(C)CN**

| conformer | shape | ΔE (kcal/mol) |
| --- | --- | --- |
| 1 | C1-C2-O3-C4 -177°; C2-O3-C4-N5 63°; O3-C4-N5-C6 -177°; C9-C10-C11-N12 1°; C11-N12-O13-H35 -180°; O3 on C4 axial; N5 on C4 equatorial; C11 on C10 equatorial; N15 on C14 equatorial; hydrogen bond N5-H···N18 2.29 Å; hydrogen bond N18-H···O3 2.26 Å | 0.00 |
| 2 | C1-C2-O3-C4 -179°; C2-O3-C4-N5 59°; O3-C4-N5-C6 51°; C9-C10-C11-N12 -116°; C11-N12-O13-H35 179°; O3 on C4 axial; N5 on C4 equatorial; C11 on C10 equatorial; N15 on C14 equatorial | 2.60 |
| 3 | C1-C2-O3-C4 179°; C2-O3-C4-N5 56°; O3-C4-N5-C6 163°; C9-C10-C11-N12 -121°; C11-N12-O13-H35 -180°; O3 on C4 axial; N5 on C4 equatorial; C11 on C10 equatorial; N15 on C14 equatorial | 5.83 |
| 4 | C1-C2-O3-C4 -116°; C2-O3-C4-N5 68°; O3-C4-N5-C6 -174°; C9-C10-C11-N12 3°; C11-N12-O13-H35 180°; O3 on C4 axial; N5 on C4 equatorial; C11 on C10 equatorial; N15 on C14 equatorial; hydrogen bond N18-H···O3 2.29 Å | 6.19 |
| 5 | C1-C2-O3-C4 172°; C2-O3-C4-N5 55°; O3-C4-N5-C6 167°; C9-C10-C11-N12 22°; C11-N12-O13-H35 180°; O3 on C4 axial; N5 on C4 equatorial; C11 on C10 equatorial; N15 on C14 equatorial | 7.20 |

**C[Si](C)(C)n1c(C(F)(F)F)c(C=O)c(CCBr)c1S(C)(=O)=O**

| conformer | shape | ΔE (kcal/mol) |
| --- | --- | --- |
| 1 | C1-Si2-N5-C6 -102°; N5-C6-C7-F8 22°; C6-C11-C12-O13 175°; C11-C14-C15-C16 76°; C14-C15-C16-Br17 -180° | 0.00 |
| 2 | C1-Si2-N5-C6 -109°; N5-C6-C7-F8 -110°; C6-C11-C12-O13 178°; C11-C14-C15-C16 -67°; C14-C15-C16-Br17 -59° | 0.18 |
| 3 | C1-Si2-N5-C6 -124°; N5-C6-C7-F8 -133°; C6-C11-C12-O13 176°; C11-C14-C15-C16 78°; C14-C15-C16-Br17 -180° | 0.47 |
| 4 | C1-Si2-N5-C6 114°; N5-C6-C7-F8 108°; C6-C11-C12-O13 -169°; C11-C14-C15-C16 103°; C14-C15-C16-Br17 -59° | 0.83 |
| 5 | C1-Si2-N5-C6 105°; N5-C6-C7-F8 104°; C6-C11-C12-O13 173°; C11-C14-C15-C16 79°; C14-C15-C16-Br17 173° | 1.03 |

**O=C[C@H](O)/C=C/[N+](=O)[O-]**

| conformer | shape | ΔE (kcal/mol) |
| --- | --- | --- |
| 1 | O1-C2-C3-O4 -2°; C2-C3-O4-H12 4°; C2-C3-C5-C6 121°; C5-C6-N7-O8 0°; hydrogen bond O4-H···O1 2.04 Å | 0.00 |
| 2 | O1-C2-C3-O4 -1°; C2-C3-O4-H12 2°; C2-C3-C5-C6 -106°; C5-C6-N7-O8 180°; hydrogen bond O4-H···O1 2.04 Å | 1.39 |
| 3 | O1-C2-C3-O4 -150°; C2-C3-O4-H12 74°; C2-C3-C5-C6 117°; C5-C6-N7-O8 0° | 3.37 |
| 4 | O1-C2-C3-O4 -138°; C2-C3-O4-H12 71°; C2-C3-C5-C6 -104°; C5-C6-N7-O8 179° | 5.29 |
| 5 | O1-C2-C3-O4 138°; C2-C3-O4-H12 -71°; C2-C3-C5-C6 -124°; C5-C6-N7-O8 3° | 5.73 |

**O=C[C@H](O)/C=C\[N+](=O)[O-]**

| conformer | shape | ΔE (kcal/mol) |
| --- | --- | --- |
| 1 | O1-C2-C3-O4 -1°; C2-C3-O4-H12 3°; C2-C3-C5-C6 -82°; C5-C6-N7-O8 -165°; hydrogen bond O4-H···O1 2.01 Å | 0.00 |
| 2 | O1-C2-C3-O4 146°; C2-C3-O4-H12 166°; C2-C3-C5-C6 -170°; C5-C6-N7-O8 166°; hydrogen bond O4-H···O9 2.03 Å | 2.23 |
| 3 | O1-C2-C3-O4 163°; C2-C3-O4-H12 -62°; C2-C3-C5-C6 59°; C5-C6-N7-O8 -169°; hydrogen bond O4-H···O9 2.01 Å | 3.53 |
| 4 | O1-C2-C3-O4 -9°; C2-C3-O4-H12 -3°; C2-C3-C5-C6 81°; C5-C6-N7-O8 146°; hydrogen bond O4-H···O1 2.06 Å | 4.92 |

**COC(=O)[C@H]1CC[C@H](N(C)C)CN1CN[C@@]12CCCC[C@@H]1CCC2**

| conformer | shape | ΔE (kcal/mol) |
| --- | --- | --- |
| 1 | C1-O2-C3-O4 2°; O2-C3-C5-C6 89°; C7-C8-N9-C10 177°; C12-N13-C14-N15 74°; N13-C14-N15-C16 -172° | 0.00 |
| 2 | C1-O2-C3-O4 -1°; O2-C3-C5-C6 44°; C7-C8-N9-C10 -54°; C12-N13-C14-N15 -61°; N13-C14-N15-C16 -63°; C3 on C5 equatorial; N9 on C8 equatorial; C14 on N13 axial; N15 on C16 axial; C24 on C16 equatorial; C22 on C21 axial | 0.64 |
| 3 | C1-O2-C3-O4 -2°; O2-C3-C5-C6 160°; C7-C8-N9-C10 -169°; C12-N13-C14-N15 72°; N13-C14-N15-C16 -180° | 0.71 |
| 4 | C1-O2-C3-O4 2°; O2-C3-C5-C6 -27°; C7-C8-N9-C10 75°; C12-N13-C14-N15 -59°; N13-C14-N15-C16 -152° | 0.88 |
| 5 | C1-O2-C3-O4 0°; O2-C3-C5-C6 67°; C7-C8-N9-C10 -46°; C12-N13-C14-N15 -165°; N13-C14-N15-C16 -172° | 2.16 |